**Tautomeric equilibria, calculated (gas phase, 298.15 K, ±0.019 eV)**

| tautomer A | tautomer B | ΔH (A to B) (eV) | ΔG (A to B) (eV) | B at equilibrium (%) |
| --- | --- | --- | --- | --- |
| C=CC(O)=CC#CC | C=CC(=O)CC#CC | -0.002 | -0.035 | 80 |
| C=CC(Br)CC=C(O)O | C=CC(Br)CCC(=O)O | -1.068 | -1.079 | >99 |
| NCC1CC(=C(O)O)CO1 | NCC1CC(C(=O)O)CO1 | -1.157 | -1.075 | >99 |
| CSC=C(O)OCC(C)C | CSCC(=O)OCC(C)C | -0.954 | -0.950 | >99 |